Distorted molecules: calculated positions (Å), relaxed positions (Å), forces (meV/Å, ±9) and work on the way back, half of force times distance (meV); atoms in the order of the SMILES, hydrogens last

C#C/C=C\OCC(=C)F

16
positions, relaxed positions, forces, work
C 0.759 2.593 -2.426 0.706 2.561 -2.388 1839 -16458 2953 271
C 0.859 1.335 -2.136 0.835 1.388 -2.129 -591 8105 -1779 216
C 1.001 -0.007 -1.839 0.977 0.003 -1.849 -101 -1105 -1939 5
C 0.877 -0.509 -0.632 0.915 -0.513 -0.615 499 454 2822 33
O 0.768 0.290 0.534 0.757 0.264 0.480 229 -1104 -2324 76
C 0.443 -0.467 1.666 0.421 -0.437 1.658 -2360 2103 -1421 63
C -1.017 -0.765 1.763 -1.030 -0.794 1.700 1567 859 -2779 65
C -1.942 -0.499 0.885 -1.981 -0.472 0.839 -1121 2451 -3657 139
F -1.235 -1.479 2.788 -1.301 -1.536 2.792 -923 -2077 3395 96
H 0.633 3.481 -2.544 0.594 3.594 -2.606 -1350 9885 -1428 629
H 1.128 -0.706 -2.699 1.145 -0.678 -2.669 -12 530 947 22
H 1.051 -1.552 -0.446 1.006 -1.579 -0.439 -239 -365 136 11
H 0.993 -1.315 1.760 1.018 -1.348 1.756 1686 -2633 180 64
H 0.623 0.167 2.457 0.665 0.217 2.494 849 1292 1979 87
H -2.992 -0.779 1.029 -2.995 -0.802 0.995 628 60 -21 -1
H -1.687 0.182 -0.106 -1.733 0.131 -0.019 -599 -1996 2935 192

Sum of the work: 1967 meV. Energy above the relaxed shape: 1918 meV

C=C(Cl)CO/C=C/c1ccncc1

23
positions, relaxed positions, forces, work
C -0.361 0.517 -4.713 -0.378 0.518 -4.649 325 298 3486 109
C 0.453 -0.337 -3.988 0.338 -0.337 -3.933 -3949 2437 1270 262
Cl 1.402 -1.500 -4.661 1.375 -1.508 -4.681 1305 -1441 -1002 -2
C 0.330 -0.501 -2.442 0.381 -0.440 -2.442 3388 5601 -1933 257
O -0.437 0.521 -1.892 -0.475 0.538 -1.891 -1948 677 -245 43
C -0.525 0.596 -0.538 -0.518 0.596 -0.542 -346 -275 -2463 4
C 0.034 -0.257 0.259 0.138 -0.186 0.326 3249 -2081 3491 212
C 0.010 -0.050 1.797 0.026 -0.046 1.779 1197 -3130 -3428 34
C 0.465 -1.078 2.638 0.454 -1.086 2.605 87 -2234 -158 11
C 0.279 -1.034 4.015 0.345 -0.960 3.984 1181 1685 -1060 118
N -0.100 0.101 4.662 -0.150 0.116 4.597 -681 -930 -386 23
C -0.496 1.023 3.843 -0.549 1.116 3.803 -1486 4567 -1459 281
C -0.427 1.039 2.381 -0.480 1.089 2.419 -1900 3172 2677 181
H -0.385 0.456 -5.763 -0.338 0.512 -5.727 91 155 -1025 -12
H -1.006 1.330 -4.147 -1.010 1.229 -4.141 1465 -2061 -1265 97
H 0.153 -1.424 -2.144 0.065 -1.441 -2.134 -1625 -4319 1107 114
H 1.305 -0.233 -2.010 1.406 -0.288 -2.093 614 -709 -472 70
H -1.181 1.354 -0.225 -1.188 1.381 -0.223 -613 933 197 15
H 0.808 -1.029 -0.113 0.766 -0.991 -0.026 -1666 1212 718 89
H 0.899 -2.006 2.161 0.862 -1.992 2.178 -613 1102 721 25
H 0.670 -1.744 4.671 0.673 -1.766 4.629 353 -1493 600 4
H -0.954 2.028 4.266 -0.942 1.990 4.306 1129 -2178 -444 39
H -0.799 1.924 1.789 -0.800 1.956 1.858 442 -985 1071 21

Sum of the work: 1995 meV. Energy above the relaxed shape: 2001 meV

CC(=O)NC1=C[C@H]1c1ccc(C(F)(F)F)cc1

27
positions, relaxed positions, forces, work
C -0.968 0.523 2.630 -0.992 0.526 2.676 -2167 413 2041 74
C -1.151 -0.863 3.139 -1.157 -0.891 3.147 -1438 -1301 893 26
O -2.072 -1.281 3.845 -2.058 -1.261 3.865 676 1136 -590 10
N -0.235 -1.786 2.751 -0.212 -1.814 2.718 2551 -1476 -1414 73
C 0.867 -1.584 1.902 0.858 -1.587 1.907 -1985 408 1361 12
C 1.870 -2.018 1.233 1.894 -2.022 1.261 2017 -1978 -312 24
C 1.574 -0.560 1.086 1.541 -0.562 1.068 -1165 -192 -1052 29
C 0.918 -0.079 -0.184 0.915 -0.067 -0.193 604 1482 -241 9
C 1.127 1.268 -0.605 1.106 1.255 -0.587 -1151 -2056 -125 24
C 0.516 1.765 -1.762 0.514 1.750 -1.745 583 -1229 1392 20
C -0.270 0.931 -2.497 -0.281 0.915 -2.516 -833 -1832 -908 28
C -0.938 1.380 -3.770 -0.950 1.411 -3.761 -175 1540 843 29
F -0.674 2.678 -4.013 -0.648 2.684 -4.032 421 126 -35 6
F -0.618 0.715 -4.846 -0.604 0.684 -4.833 743 -910 -789 14
F -2.260 1.323 -3.689 -2.286 1.334 -3.666 -972 -402 380 15
C -0.472 -0.426 -2.112 -0.481 -0.411 -2.136 -758 507 -1495 25
C 0.121 -0.911 -0.976 0.114 -0.895 -0.984 251 250 246 0
H -0.050 0.919 2.948 -0.023 0.923 2.973 1349 456 283 23
H -1.033 0.559 1.580 -1.052 0.579 1.590 -182 133 -1243 -3
H -1.773 1.116 3.142 -1.786 1.117 3.119 685 -440 -849 5
H -0.357 -2.766 3.040 -0.365 -2.751 3.059 -270 1019 13 9
H 2.585 -2.846 0.993 2.559 -2.808 0.962 -992 1158 201 32
H 2.146 0.186 1.586 2.147 0.193 1.568 597 505 346 -1
H 1.713 1.887 0.008 1.725 1.906 0.017 733 801 575 15
H 0.690 2.753 -2.025 0.669 2.776 -2.044 140 1603 -626 23
H -1.116 -1.080 -2.768 -1.103 -1.055 -2.742 826 783 894 27
H -0.014 -1.934 -0.704 -0.041 -1.925 -0.688 -91 -501 214 1

Sum of the work: 548 meV. Energy above the relaxed shape: 549 meV

C=Cc1ccc(C(C)=O)cc1

21
positions, relaxed positions, forces, work
C -0.618 -1.563 3.659 -0.618 -1.563 3.659 -21 13 20 0
C 0.034 -1.735 2.505 0.034 -1.735 2.505 -11 23 -9 0
C -0.041 -0.863 1.326 -0.041 -0.863 1.326 33 -18 -13 0
C -0.909 0.236 1.247 -0.909 0.236 1.247 -10 -24 25 0
C -0.940 1.031 0.117 -0.940 1.031 0.117 81 0 -112 0
C -0.106 0.757 -0.971 -0.106 0.757 -0.971 401 -833 510 0
C -0.177 1.646 -2.168 -0.177 1.646 -2.168 10648 -13048 119 0
C 0.719 1.346 -3.344 0.719 1.346 -3.344 596 -525 -286 0
O -0.848 2.478 -2.189 -0.940 2.591 -2.192 -11694 14445 -324 1355
C 0.757 -0.334 -0.902 0.757 -0.334 -0.902 -53 -1 105 0
C 0.786 -1.134 0.235 0.786 -1.134 0.235 -32 11 31 0
H -0.493 -2.265 4.469 -0.493 -2.265 4.469 5 -8 7 0
H -1.283 -0.729 3.831 -1.283 -0.729 3.831 11 -13 -7 0
H 0.693 -2.589 2.405 0.693 -2.589 2.405 7 -8 -4 0
H -1.568 0.463 2.072 -1.568 0.463 2.072 0 0 6 0
H -1.607 1.878 0.052 -1.607 1.878 0.052 -27 14 19 0
H 1.767 1.388 -3.046 1.767 1.388 -3.046 32 -19 -54 0
H 0.531 2.079 -4.121 0.531 2.079 -4.121 -20 13 17 0
H 0.526 0.345 -3.728 0.526 0.345 -3.728 44 -7 -47 0
H 1.411 -0.571 -1.729 1.411 -0.571 -1.729 -1 11 -14 0
H 1.460 -1.979 0.280 1.460 -1.979 0.280 13 -25 11 0

Sum of the work: 1355 meV. Energy above the relaxed shape: 1149 meV

Clc1ccc(/C=C/[C@H]2C[C@@H]2c2ccco2)cc1

30
positions, relaxed positions, forces, work
Cl -5.314 4.688 -0.339 -5.314 4.688 -0.339 -321 -37 -31 0
C -3.940 3.663 -0.091 -3.940 3.663 -0.091 1556 2015 -57 0
C -2.657 4.347 -0.031 -2.672 4.219 -0.019 -1354 -11340 1080 742
C -1.581 3.385 0.185 -1.581 3.385 0.185 -884 2370 -350 0
C -1.730 2.002 0.316 -1.730 2.002 0.316 -307 239 -55 0
C -0.537 1.176 0.525 -0.537 1.176 0.525 12 61 -5 0
C -0.481 -0.161 0.495 -0.481 -0.161 0.495 19 4 8 0
C 0.753 -0.929 0.712 0.753 -0.929 0.712 -34 9 -8 0
C 0.682 -2.303 1.327 0.682 -2.303 1.327 -11 16 -22 0
C 1.003 -2.175 -0.127 1.003 -2.175 -0.127 0 -1 -4 0
C 2.364 -2.451 -0.591 2.364 -2.451 -0.591 4 -4 8 0
C 3.435 -3.078 -0.038 3.435 -3.078 -0.038 6 -8 -7 0
C 4.503 -2.972 -0.988 4.503 -2.972 -0.988 -31 15 -17 0
C 3.996 -2.294 -2.044 3.996 -2.294 -2.044 0 8 9 0
O 2.695 -1.963 -1.821 2.695 -1.963 -1.821 6 -8 3 0
C -3.025 1.472 0.245 -3.025 1.472 0.245 21 -11 5 0
C -4.125 2.290 0.041 -4.125 2.290 0.041 374 268 10 0
H -2.545 5.286 -0.120 -2.545 5.286 -0.120 776 6547 -622 0
H -0.589 3.816 0.241 -0.589 3.816 0.241 157 -170 38 0
H 0.381 1.724 0.706 0.381 1.724 0.706 2 -1 4 0
H -1.375 -0.742 0.293 -1.375 -0.742 0.293 -10 -11 -6 0
H 1.636 -0.349 0.942 1.636 -0.349 0.942 2 -2 -1 0
H 1.479 -2.587 1.996 1.479 -2.587 1.996 17 -7 16 0
H -0.295 -2.680 1.591 -0.295 -2.680 1.591 6 4 -1 0
H 0.216 -2.424 -0.828 0.216 -2.424 -0.828 5 2 7 0
H 3.459 -3.569 0.919 3.459 -3.569 0.919 -2 5 1 0
H 5.504 -3.353 -0.897 5.504 -3.353 -0.897 9 -7 2 0
H 4.403 -1.980 -2.987 4.403 -1.980 -2.987 4 -8 4 0
H -3.183 0.410 0.362 -3.183 0.410 0.362 0 -7 1 0
H -5.120 1.877 -0.008 -5.120 1.877 -0.008 -21 61 -10 0

Sum of the work: 742 meV. Energy above the relaxed shape: 696 meV